**Proton affinities of CS(=O)(=O)c1ccns1, computed (isolated molecules, 298.15 K, ±0.02 eV)**

ion formed,atom,proton affinity (eV)
CS(=O)(=O)c1cc[nH+]s1,N,8.795
CS(=O)(=[OH+])c1ccns1,O,8.172